## Calculated enthalpies of isomers (isolated molecules, 298.15 K, from a machine-learned potential, ±0.3 kcal/mol)

### C15H27BrN4O

isomer	ΔH relative to the lowest isomer listed (kcal/mol)
CN(C)[C@H]1C[C@@H]1NC(=O)N[C@H]1CCC[C@H]2NCC[C@@H](Br)[C@H]21	5.8
CN(C)[C@H]1C[C@@H]1NC(=O)N[C@H]1CCC[C@H]2NCC[C@H](Br)[C@@H]21	5.3
CN(C)[C@H]1C[C@H]1NC(=O)N[C@@H]1CCC[C@H]2NCC[C@H](Br)[C@H]21	3.2
CN(C)[C@H]1C[C@H]1NC(=O)N[C@@H]1CCC[C@@H]2NCC[C@@H](Br)[C@@H]12	0.0

### C6H10O

isomer	ΔH relative to the lowest isomer listed (kcal/mol)
CC=C=CCOC	36.4
CCC=C=COC	35.1
C=C=CCCCO	27.4
CC=C=CCCO	25.3
CC(C)C=C=CO	24.6
CC(C)(C)C=C=O	0.0

### C4H7NO2

isomer	ΔH relative to the lowest isomer listed (kcal/mol)
CO[C@](C)(O)C#N	18.5
CCC(O)(O)C#N	8.2
N#CCCC(O)O	4.5
CC(O)(O)CC#N	0.0

### C15H18O

isomer	ΔH relative to the lowest isomer listed (kcal/mol)
O=C1CC[C@H](c2ccccc2)C[C@H]1C1CC1	0.7
O=C1CC[C@H](c2ccccc2)C[C@@H]1C1CC1	0.0